**Reaction thermochemistry, calculated (gas phase, 298.15 K, from a machine-learned potential, ±0.8 kcal/mol)**

| reaction | ΔH (kcal/mol) |
| --- | --- |
| OC1(O)C(CCl)CCC1c1ccco1 → O=C1C(CCl)CCC1c1ccco1 + O (water) | 6.5 |
| N#CC1(O)C(CCl)CCC1c1ccco1 → O=C1C(CCl)CCC1c1ccco1 + C#N (hydrogen cyanide) | 11.4 |
| CC1CCC(c2ccco2)C1=O + CCl (chloromethane) → O=C1C(CCl)CCC1c1ccco1 + C (methane) | -4.1 |
| O=C1C(CO)CCC1c1ccco1 + Cl (hydrogen chloride) → O=C1C(CCl)CCC1c1ccco1 + O (water) | -4.4 |
| O=C1C(CCl)CCC1c1ccc([N+](=O)[O-])o1 + O (water) → O=C1C(CCl)CCC1c1ccco1 + O[N+](=O)[O-] (nitric acid) | 26.2 |
| O=C1C(CCl)CCC1c1occc1[N+](=O)[O-] + O (water) → O=C1C(CCl)CCC1c1ccco1 + O[N+](=O)[O-] (nitric acid) | 29.9 |
| ON=C1C(CCl)CCC1c1ccco1 + O (water) → O=C1C(CCl)CCC1c1ccco1 + NO (hydroxylamine) | 10.5 |
| O=C1C(CCl)CCC1(Cl)c1ccco1 + Cl (hydrogen chloride) → O=C1C(CCl)CCC1c1ccco1 + ClCl (chlorine) | 28.2 |
| CN(C)c1c(CN)cc(NO)cc1[N+](=O)[O-] + O (water) → CN(C)c1ccc(NO)cc1CN + O[N+](=O)[O-] (nitric acid) | 26.4 |
| CN (methylamine) + Cc1cc(NO)ccc1N(C)C → CN(C)c1ccc(NO)cc1CN + C (methane) | -4.3 |
| CN(C)c1ccc(NO)c(Cl)c1CN + Cl (hydrogen chloride) → CN(C)c1ccc(NO)cc1CN + ClCl (chlorine) | 29.1 |
| CN(C)c1cc(Cl)c(NO)cc1CN + Cl (hydrogen chloride) → CN(C)c1ccc(NO)cc1CN + ClCl (chlorine) | 30.1 |
| CN(C)c1cc([N+](=O)[O-])c(NO)cc1CN + O (water) → CN(C)c1ccc(NO)cc1CN + O[N+](=O)[O-] (nitric acid) | 31.3 |
| CN(C)c1ccc(NO)cc1C(N)Cl + Cl (hydrogen chloride) → CN(C)c1ccc(NO)cc1CN + ClCl (chlorine) | 35.0 |
| CN(CCl)c1ccc(NO)cc1CN + Cl (hydrogen chloride) → CN(C)c1ccc(NO)cc1CN + ClCl (chlorine) | 34.6 |